**Bonds broken and formed, computed (gas phase, 298.15 K, bond dissociation enthalpies in kJ/mol, from a machine-learned potential, ±2 kJ/mol)**

COC(C)(C)C + N (ammonia) → CON + CC(C)C (isobutane)
Broken: O-C in COC(C)(C)C 355.8, N-H in N (ammonia) 448.6
Formed: O-N in CON 231.3, C-H in CC(C)C (isobutane) 404.9
ΔH = 804.4 - 636.2 = 168.2 kJ/mol

CC(=O)NCOC(=N)CC(N)=O + ClCl (chlorine) → Cl (hydrogen chloride) + N=C(CC(N)=O)OCNC(=O)CCl
Broken: H-C in CC(=O)NCOC(=N)CC(N)=O 411.4, Cl-Cl in ClCl (chlorine) 242.0
Formed: H-Cl in Cl (hydrogen chloride) 431.1, C-Cl in N=C(CC(N)=O)OCNC(=O)CCl 323.6
ΔH = 653.4 - 754.7 = -101.3 kJ/mol